## Conformers, computed (isolated molecules, atoms numbered as in the SMILES, hydrogens last, ±0.4 kJ/mol)

### C=CC/C=C/CO[C@H](F)C=C

conformer: shape, ΔE (kJ/mol)
1: C1-C2-C3-C4 -118°; C2-C3-C4-C5 11°; C4-C5-C6-O7 119°; C5-C6-O7-C8 -72°; C6-O7-C8-F9 -69°, 0.00
2: C1-C2-C3-C4 9°; C2-C3-C4-C5 -117°; C4-C5-C6-O7 120°; C5-C6-O7-C8 -73°; C6-O7-C8-F9 -72°, 1.51
3: C1-C2-C3-C4 10°; C2-C3-C4-C5 -117°; C4-C5-C6-O7 -7°; C5-C6-O7-C8 -83°; C6-O7-C8-F9 -75°, 1.75
4: C1-C2-C3-C4 -117°; C2-C3-C4-C5 -117°; C4-C5-C6-O7 -119°; C5-C6-O7-C8 -170°; C6-O7-C8-F9 -66°, 1.84
5: C1-C2-C3-C4 -117°; C2-C3-C4-C5 -119°; C4-C5-C6-O7 -123°; C5-C6-O7-C8 -169°; C6-O7-C8-F9 -68°, 2.90

### c1ccc(C[C@@H]2C=C[C@@H](C3CCC3)C=C2)cc1

1: C3-C4-C5-C6 -104°; C4-C5-C6-C7 -172°; C8-C9-C10-C11 -169°, 0.00
2: C3-C4-C5-C6 75°; C4-C5-C6-C7 -173°; C8-C9-C10-C11 -172°, 0.14
3: C3-C4-C5-C6 74°; C4-C5-C6-C7 -174°; C8-C9-C10-C11 177°, 3.04
4: C3-C4-C5-C6 75°; C4-C5-C6-C7 -173°; C8-C9-C10-C11 57°, 3.06

### COC(=O)c1c(N)ccc2ncccc12

1: C1-O2-C3-O4 -1°; O2-C3-C5-C6 157°; C5-C6-N7-H19 17°; hydrogen bond N7-H···O4 1.89 Å, 0.00
2: C1-O2-C3-O4 -2°; O2-C3-C5-C6 -32°; C5-C6-N7-H19 25°, 6.52
3: C1-O2-C3-O4 0°; O2-C3-C5-C6 19°; C5-C6-N7-H19 8°, 8.20

### O=C(CO)C[C@H](O)C(F)F

1: O1-C2-C3-O4 2°; C2-C3-O4-H13 -2°; O1-C2-C5-C6 10°; C2-C5-C6-O7 -64°; C5-C6-O7-H17 64°; hydrogen bond O4-H···O1 2.04 Å; hydrogen bond O7-H···O1 2.12 Å, 0.00
2: O1-C2-C3-O4 -2°; C2-C3-O4-H13 5°; O1-C2-C5-C6 -48°; C2-C5-C6-O7 54°; C5-C6-O7-H17 -36°; hydrogen bond O4-H···O1 2.05 Å; hydrogen bond O7-H···O1 1.93 Å, 0.33
3: O1-C2-C3-O4 1°; C2-C3-O4-H13 -1°; O1-C2-C5-C6 70°; C2-C5-C6-O7 52°; C5-C6-O7-H17 -179°; hydrogen bond O4-H···O1 2.05 Å, 4.31
4: O1-C2-C3-O4 0°; C2-C3-O4-H13 0°; O1-C2-C5-C6 -1°; C2-C5-C6-O7 -171°; C5-C6-O7-H17 -173°; hydrogen bond O4-H···O1 2.03 Å, 6.55
5: O1-C2-C3-O4 -165°; C2-C3-O4-H13 57°; O1-C2-C5-C6 83°; C2-C5-C6-O7 50°; C5-C6-O7-H17 -176°; hydrogen bond O4-H···O7 2.03 Å, 9.26

### c1ccc(OCC2COC2)nc1

1: C3-C4-O5-C6 -179°; C4-O5-C6-C7 180°; O5-C6-C7-C8 -73°, 0.00
2: C3-C4-O5-C6 179°; C4-O5-C6-C7 -80°; O5-C6-C7-C8 -70°, 0.57
3: C3-C4-O5-C6 180°; C4-O5-C6-C7 -179°; O5-C6-C7-C8 49°, 1.51
4: C3-C4-O5-C6 179°; C4-O5-C6-C7 75°; O5-C6-C7-C8 -101°, 3.92
5: C3-C4-O5-C6 -178°; C4-O5-C6-C7 -97°; O5-C6-C7-C8 48°, 4.85

### N#CC/C=C(/O)CCO

1: C2-C3-C4-C5 63°; C4-C5-O6-H13 159°; C4-C5-C7-C8 -116°; C5-C7-C8-O9 -66°; C7-C8-O9-H18 167°; hydrogen bond O6-H···O9 1.91 Å, 0.00
2: C2-C3-C4-C5 -64°; C4-C5-O6-H13 -159°; C4-C5-C7-C8 122°; C5-C7-C8-O9 64°; C7-C8-O9-H18 83°; hydrogen bond O6-H···O9 1.90 Å, 4.14
3: C2-C3-C4-C5 108°; C4-C5-O6-H13 -166°; C4-C5-C7-C8 125°; C5-C7-C8-O9 68°; C7-C8-O9-H18 -171°; hydrogen bond O6-H···O9 1.88 Å, 4.95
4: C2-C3-C4-C5 -107°; C4-C5-O6-H13 167°; C4-C5-C7-C8 -131°; C5-C7-C8-O9 -66°; C7-C8-O9-H18 -76°; hydrogen bond O6-H···O9 1.87 Å, 6.95